Computed bond lengths and angles (gas phase, atoms numbered as in the SMILES, hydrogens last)

CS/C=C\CC(F)(F)F:

bond	length (Å)
C1-S2	1.802
S2-C3	1.747
C3=C4	1.337
C4-C5	1.496
C5-C6	1.507
C6-F7	1.339
C6-F8	1.336
C6-F9	1.340
C1-H10	1.087
C1-H11	1.086
C1-H12	1.087
C3-H13	1.083
C4-H14	1.081
C5-H15	1.089
C5-H16	1.090

angle	value (degrees)
C1-S2-C3	99.1
S2-C3-C4	124.6
C3-C4-C5	124.1
C4-C5-C6	112.7
C5-C6-F7	111.1
C5-C6-F8	112.0
C5-C6-F9	111.9
F7-C6-F8	107.3
F7-C6-F9	107.1
F8-C6-F9	107.2

CS/C=C/CCc1ccccc1:

bond	length (Å)
C1-S2	1.804
S2-C3	1.752
C3=C4	1.334
C4-C5	1.495
C5-C6	1.540
C6-C7	1.503
C7:C8	1.394
C8:C9	1.391
C9:C10	1.390
C10:C11	1.391
C11:C12	1.390
C12:C7	1.395
C1-H13	1.087
C1-H14	1.087
C1-H15	1.088
C3-H16	1.086
C4-H17	1.086
C5-H18	1.092
C5-H19	1.091
C6-H20	1.092
C6-H21	1.091
C8-H22	1.082
C9-H23	1.081
C10-H24	1.081
C11-H25	1.081
C12-H26	1.083

angle	value (degrees)
C1-S2-C3	98.7
S2-C3-C4	123.4
C3-C4-C5	123.5
C4-C5-C6	111.4
C5-C6-C7	111.9
C6-C7-C8	121.1
C6-C7-C12	120.4
C8-C7-C12	118.5
C7-C8-C9	120.9
C8-C9-C10	120.1
C9-C10-C11	119.5
C10-C11-C12	120.1
C11-C12-C7	120.9

CS/C=C\CCc1ccccc1:

bond	length (Å)
C1-S2	1.805
S2-C3	1.757
C3=C4	1.337
C4-C5	1.494
C5-C6	1.539
C6-C7	1.505
C7:C8	1.394
C8:C9	1.392
C9:C10	1.390
C10:C11	1.392
C11:C12	1.389
C12:C7	1.396
C1-H13	1.088
C1-H14	1.088
C1-H15	1.088
C3-H16	1.084
C4-H17	1.086
C5-H18	1.089
C5-H19	1.092
C6-H20	1.091
C6-H21	1.092
C8-H22	1.083
C9-H23	1.081
C10-H24	1.081
C11-H25	1.081
C12-H26	1.083

angle	value (degrees)
C1-S2-C3	98.7
S2-C3-C4	124.5
C3-C4-C5	126.4
C4-C5-C6	111.0
C5-C6-C7	112.3
C6-C7-C8	121.2
C6-C7-C12	120.4
C8-C7-C12	118.4
C7-C8-C9	120.9
C8-C9-C10	120.1
C9-C10-C11	119.5
C10-C11-C12	120.1
C11-C12-C7	120.9